Proton affinities (calculated, gas phase, 298.15 K, machine-learned potential, ±2 kJ/mol):

**CC(=O)Nc1nc(C2CC2)c[nH]1**

| ion formed | atom | proton affinity (kJ/mol) |
| --- | --- | --- |
| CC(=O)Nc1[nH]cc(C2CC2)[nH+]1 | N | 964 |

**CC(=O)Nc1ccc2ccc(C(C)=O)nc2c1**

| ion formed | atom | proton affinity (kJ/mol) |
| --- | --- | --- |
| CC(=O)Nc1ccc2ccc(C(C)=O)[nH+]c2c1 | N | 975 |
| CC(=O)Nc1ccc2ccc(C(C)=[OH+])nc2c1 | O | 904 |
| CC(=O)c1ccc2ccc(NC(C)=[OH+])cc2n1 | O | 888 |

**CCC1CCC(N)CC1**

| ion formed | atom | proton affinity (kJ/mol) |
| --- | --- | --- |
| CCC1CCC([NH3+])CC1 | N | 937 |

**Sc1ccncc1Cl**

| ion formed | atom | proton affinity (kJ/mol) |
| --- | --- | --- |
| Sc1cc[nH+]cc1Cl | N | 922 |
| [SH2+]c1ccncc1Cl | S | 744 |

**CC(=O)Nc1ccc2ccc(Cl)nc2c1**

| ion formed | atom | proton affinity (kJ/mol) |
| --- | --- | --- |
| CC(=O)Nc1ccc2ccc(Cl)[nH+]c2c1 | N | 952 |
| CC(=[OH+])Nc1ccc2ccc(Cl)nc2c1 | O | 890 |

**CSCCCC[N+](=O)[O-]**

| ion formed | atom | proton affinity (kJ/mol) |
| --- | --- | --- |
| C[SH+]CCCC[N+](=O)[O-] | S | 834 |

**N#CC=CC=Cc1ccco1**

| ion formed | atom | proton affinity (kJ/mol) |
| --- | --- | --- |
| [NH+]#CC=CC=Cc1ccco1 | N | 849 |

**CC(O)=Cc1ccc(C(F)(F)F)cc1**

| ion formed | atom | proton affinity (kJ/mol) |
| --- | --- | --- |
| CC([OH2+])=Cc1ccc(C(F)(F)F)cc1 | O | 753 |

**COOc1ncccc1C**

| ion formed | atom | proton affinity (kJ/mol) |
| --- | --- | --- |
| COOc1[nH+]cccc1C | N | 955 |
| CO[OH+]c1ncccc1C | O | 777 |